**Conformers of C=C(F)CO/C=C/c1ccncc1 (calculated, gas phase, atoms numbered as in the SMILES, hydrogens last, ±0.4 kJ/mol)**

{"conformer": "1", "shape": "C1-C2-C4-O5 0°; C2-C4-O5-C6 178°; C4-O5-C6-C7 1°; C6-C7-C8-C9 -161°", "delta_e_kj_per_mol": 0.00}
{"conformer": "2", "shape": "C1-C2-C4-O5 1°; C2-C4-O5-C6 84°; C4-O5-C6-C7 -9°; C6-C7-C8-C9 156°", "delta_e_kj_per_mol": 1.85}
{"conformer": "3", "shape": "C1-C2-C4-O5 3°; C2-C4-O5-C6 78°; C4-O5-C6-C7 -177°; C6-C7-C8-C9 162°", "delta_e_kj_per_mol": 3.84}
{"conformer": "4", "shape": "C1-C2-C4-O5 -131°; C2-C4-O5-C6 77°; C4-O5-C6-C7 -1°; C6-C7-C8-C9 -19°", "delta_e_kj_per_mol": 4.46}
{"conformer": "5", "shape": "C1-C2-C4-O5 118°; C2-C4-O5-C6 -69°; C4-O5-C6-C7 -175°; C6-C7-C8-C9 -162°", "delta_e_kj_per_mol": 6.56}